**Calculated bond lengths and angles (isolated molecules, atoms numbered as in the SMILES, hydrogens last)**

**NC[C@H]1CCC(=O)[C@H](C(N)=O)C1**

bond: length (Å)
N1-C2: 1.462
C2-C3: 1.521
C3-C4: 1.523
C4-C5: 1.527
C5-C6: 1.506
C6=O7: 1.215
C6-C8: 1.523
C8-C9: 1.537
C9-N10: 1.354
C9=O11: 1.215
C8-C12: 1.526
C12-C3: 1.524
N1-H13: 1.012
N1-H14: 1.011
C2-H15: 1.096
C2-H16: 1.093
C3-H17: 1.096
C4-H18: 1.088
C4-H19: 1.095
C5-H20: 1.088
C5-H21: 1.096
C8-H22: 1.092
N10-H23: 1.004
N10-H24: 1.003
C12-H25: 1.094
C12-H26: 1.090

angle: value (degrees)
N1-C2-C3: 110.7
C2-C3-C4: 111.8
C2-C3-C12: 110.3
C4-C3-C12: 109.7
C3-C4-C5: 110.9
C4-C5-C6: 112.9
C5-C6-O7: 122.5
C5-C6-C8: 116.9
O7-C6-C8: 120.4
C6-C8-C9: 108.3
C6-C8-C12: 113.9
C9-C8-C12: 111.6
C8-C9-N10: 113.9
C8-C9-O11: 122.8

**NC[C@H]1CCC(=O)[C@@H](C(N)=O)C1**

bond: length (Å)
N1-C2: 1.462
C2-C3: 1.522
C3-C4: 1.524
C4-C5: 1.532
C5-C6: 1.507
C6=O7: 1.216
C6-C8: 1.518
C8-C9: 1.525
C9-N10: 1.347
C9=O11: 1.219
C8-C12: 1.543
C12-C3: 1.524
N1-H13: 1.011
N1-H14: 1.012
C2-H15: 1.096
C2-H16: 1.092
C3-H17: 1.098
C4-H18: 1.095
C4-H19: 1.088
C5-H20: 1.088
C5-H21: 1.093
C8-H22: 1.094
N10-H23: 1.004
N10-H24: 1.008
C12-H25: 1.089
C12-H26: 1.095

angle: value (degrees)
N1-C2-C3: 110.8
C2-C3-C4: 111.7
C2-C3-C12: 110.4
C4-C3-C12: 110.5
C3-C4-C5: 111.5
C4-C5-C6: 110.0
C5-C6-O7: 121.7
C5-C6-C8: 113.4
O7-C6-C8: 124.8
C6-C8-C9: 120.1
C6-C8-C12: 108.3
C9-C8-C12: 108.9
C8-C9-N10: 117.6
C8-C9-O11: 118.8

**Cl[C@H]1CCCC[C@@H]1Cc1ccccc1**

bond: length (Å)
Cl1-C2: 1.804
C2-C3: 1.519
C3-C4: 1.525
C4-C5: 1.522
C5-C6: 1.523
C6-C7: 1.532
C7-C8: 1.539
C8-C9: 1.506
C9:C10: 1.396
C10:C11: 1.390
C11:C12: 1.390
C12:C13: 1.390
C13:C14: 1.391
C7-C2: 1.524
C14:C9: 1.396
C2-H15: 1.090
C3-H16: 1.090
C3-H17: 1.093
C4-H18: 1.094
C4-H19: 1.090
C5-H20: 1.094
C5-H21: 1.091
C6-H22: 1.094
C6-H23: 1.092
C7-H24: 1.096
C8-H25: 1.089
C8-H26: 1.092
C10-H27: 1.083
C11-H28: 1.081
C12-H29: 1.081
C13-H30: 1.081
C14-H31: 1.083

angle: value (degrees)
Cl1-C2-C3: 108.2
Cl1-C2-C7: 110.5
C3-C2-C7: 112.5
C2-C3-C4: 110.8
C3-C4-C5: 110.3
C4-C5-C6: 110.3
C5-C6-C7: 112.3
C6-C7-C8: 111.7
C6-C7-C2: 109.0
C8-C7-C2: 113.8
C7-C8-C9: 114.6
C8-C9-C10: 120.8
C8-C9-C14: 120.9
C10-C9-C14: 118.3

**O=C(O)CNc1nnsn1**

bond: length (Å)
O1=C2: 1.202
C2-O3: 1.340
C2-C4: 1.504
C4-N5: 1.435
N5-C6: 1.351
C6:N7: 1.381
N7:N8: 1.289
N8:S9: 1.654
S9:N10: 1.625
N10:C6: 1.320
O3-H11: 0.966
C4-H12: 1.091
C4-H13: 1.094
N5-H14: 1.007

angle: value (degrees)
O1-C2-O3: 123.9
O1-C2-C4: 124.9
O3-C2-C4: 111.2
C2-C4-N5: 108.9
C4-N5-C6: 120.1
N5-C6-N7: 119.3
N5-C6-N10: 123.2
N7-C6-N10: 117.6
C6-N7-N8: 110.8
N7-N8-S9: 109.7
N8-S9-N10: 96.6
S9-N10-C6: 105.4

**O=[N+]([O-])c1ccc(BCCCO)cc1**

bond: length (Å)
O1=N2: 1.222
N2-O3: 1.222
N2-C4: 1.472
C4:C5: 1.386
C5:C6: 1.388
C6:C7: 1.404
C7-B8: 1.552
B8-C9: 1.566
C9-C10: 1.541
C10-C11: 1.520
C11-O12: 1.423
C7:C13: 1.405
C13:C14: 1.388
C14:C4: 1.387
C5-H15: 1.078
C6-H16: 1.082
B8-H17: 1.198
C9-H18: 1.093
C9-H19: 1.090
C10-H20: 1.093
C10-H21: 1.093
C11-H22: 1.090
C11-H23: 1.093
O12-H24: 0.959
C13-H25: 1.082
C14-H26: 1.078

angle: value (degrees)
O1-N2-O3: 124.9
O1-N2-C4: 117.5
O3-N2-C4: 117.6
N2-C4-C5: 118.5
N2-C4-C14: 118.6
C5-C4-C14: 122.8
C4-C5-C6: 117.9
C5-C6-C7: 121.6
C6-C7-B8: 119.9
C6-C7-C13: 118.1
B8-C7-C13: 122.0
C7-B8-C9: 124.6
B8-C9-C10: 111.0
C9-C10-C11: 112.8

**CCO[C@]1(/C=N/O)CC[C@H](O[C@]23CCSC[C@@H]2CCCSC3)N1**

bond: length (Å)
C1-C2: 1.509
C2-O3: 1.425
O3-C4: 1.417
C4-C5: 1.505
C5=N6: 1.270
N6-O7: 1.399
C4-C8: 1.532
C8-C9: 1.522
C9-C10: 1.532
C10-O11: 1.414
O11-C12: 1.435
C12-C13: 1.540
C13-C14: 1.519
C14-S15: 1.814
S15-C16: 1.811
C16-C17: 1.528
C17-C18: 1.539
C18-C19: 1.526
C19-C20: 1.521
C20-S21: 1.808
S21-C22: 1.808
C10-N23: 1.457
N23-C4: 1.446
C17-C12: 1.556
C22-C12: 1.537
C1-H24: 1.089
C1-H25: 1.089
C1-H26: 1.088
C2-H27: 1.091
C2-H28: 1.095
C5-H29: 1.087
O7-H30: 0.960
C8-H31: 1.091
C8-H32: 1.087
C9-H33: 1.088
C9-H34: 1.087
C10-H35: 1.091
C13-H36: 1.091
C13-H37: 1.094
C14-H38: 1.090
C14-H39: 1.088
C16-H40: 1.089
C16-H41: 1.091
C17-H42: 1.094
C18-H43: 1.093
C18-H44: 1.089
C19-H45: 1.094
C19-H46: 1.092
C20-H47: 1.089
C20-H48: 1.091
C22-H49: 1.087
C22-H50: 1.091
N23-H51: 1.010

angle: value (degrees)
C1-C2-O3: 107.5
C2-O3-C4: 114.5
O3-C4-C5: 109.0
O3-C4-C8: 105.7
O3-C4-N23: 112.2
C5-C4-C8: 112.7
C5-C4-N23: 112.0
C8-C4-N23: 105.1
C4-C5-N6: 120.5
C5-N6-O7: 111.2
C4-C8-C9: 101.9
C8-C9-C10: 104.2
C9-C10-O11: 105.8
C9-C10-N23: 105.6